**Computed bond lengths and angles (isolated molecules, atoms numbered as in the SMILES, hydrogens last)**

**Cc1cccc(C[C@@]23NOC[C@@H]2C[C@@H](C(F)F)CSC[C@@H]3CN)n1**

{"bond": "C1-C2", "length_angstrom": 1.499}
{"bond": "C2:C3", "length_angstrom": 1.394}
{"bond": "C3:C4", "length_angstrom": 1.387}
{"bond": "C4:C5", "length_angstrom": 1.388}
{"bond": "C5:C6", "length_angstrom": 1.393}
{"bond": "C6-C7", "length_angstrom": 1.506}
{"bond": "C7-C8", "length_angstrom": 1.553}
{"bond": "C8-N9", "length_angstrom": 1.471}
{"bond": "N9-O10", "length_angstrom": 1.428}
{"bond": "O10-C11", "length_angstrom": 1.440}
{"bond": "C11-C12", "length_angstrom": 1.541}
{"bond": "C12-C13", "length_angstrom": 1.541}
{"bond": "C13-C14", "length_angstrom": 1.535}
{"bond": "C14-C15", "length_angstrom": 1.515}
{"bond": "C15-F16", "length_angstrom": 1.362}
{"bond": "C15-F17", "length_angstrom": 1.363}
{"bond": "C14-C18", "length_angstrom": 1.521}
{"bond": "C18-S19", "length_angstrom": 1.801}
{"bond": "S19-C20", "length_angstrom": 1.810}
{"bond": "C20-C21", "length_angstrom": 1.536}
{"bond": "C21-C22", "length_angstrom": 1.538}
{"bond": "C22-N23", "length_angstrom": 1.460}
{"bond": "C6:N24", "length_angstrom": 1.340}
{"bond": "N24:C2", "length_angstrom": 1.339}
{"bond": "C12-C8", "length_angstrom": 1.569}
{"bond": "C21-C8", "length_angstrom": 1.549}
{"bond": "C1-H25", "length_angstrom": 1.090}
{"bond": "C1-H26", "length_angstrom": 1.088}
{"bond": "C1-H27", "length_angstrom": 1.088}
{"bond": "C3-H28", "length_angstrom": 1.081}
{"bond": "C4-H29", "length_angstrom": 1.081}
{"bond": "C5-H30", "length_angstrom": 1.081}
{"bond": "C7-H31", "length_angstrom": 1.089}
{"bond": "C7-H32", "length_angstrom": 1.090}
{"bond": "N9-H33", "length_angstrom": 1.022}
{"bond": "C11-H34", "length_angstrom": 1.090}
{"bond": "C11-H35", "length_angstrom": 1.091}
{"bond": "C12-H36", "length_angstrom": 1.087}
{"bond": "C13-H37", "length_angstrom": 1.093}
{"bond": "C13-H38", "length_angstrom": 1.089}
{"bond": "C14-H39", "length_angstrom": 1.093}
{"bond": "C15-H40", "length_angstrom": 1.090}
{"bond": "C18-H41", "length_angstrom": 1.091}
{"bond": "C18-H42", "length_angstrom": 1.090}
{"bond": "C20-H43", "length_angstrom": 1.086}
{"bond": "C20-H44", "length_angstrom": 1.089}
{"bond": "C21-H45", "length_angstrom": 1.091}
{"bond": "C22-H46", "length_angstrom": 1.093}
{"bond": "C22-H47", "length_angstrom": 1.092}
{"bond": "N23-H48", "length_angstrom": 1.010}
{"bond": "N23-H49", "length_angstrom": 1.012}

{"angle": "C1-C2-C3", "value_degrees": 121.5}
{"angle": "C1-C2-N24", "value_degrees": 116.4}
{"angle": "C3-C2-N24", "value_degrees": 122.1}
{"angle": "C2-C3-C4", "value_degrees": 118.9}
{"angle": "C3-C4-C5", "value_degrees": 118.9}
{"angle": "C4-C5-C6", "value_degrees": 118.9}
{"angle": "C5-C6-C7", "value_degrees": 120.8}
{"angle": "C5-C6-N24", "value_degrees": 122.0}
{"angle": "C7-C6-N24", "value_degrees": 117.2}
{"angle": "C6-C7-C8", "value_degrees": 115.8}
{"angle": "C7-C8-N9", "value_degrees": 105.7}
{"angle": "C7-C8-C12", "value_degrees": 107.1}
{"angle": "C7-C8-C21", "value_degrees": 108.9}
{"angle": "N9-C8-C12", "value_degrees": 102.7}

**Cc1cccc(C[C@@]23NOC[C@@H]2C[C@H](C(F)F)CSC[C@H]3CN)n1**

{"bond": "C1-C2", "length_angstrom": 1.499}
{"bond": "C2:C3", "length_angstrom": 1.393}
{"bond": "C3:C4", "length_angstrom": 1.388}
{"bond": "C4:C5", "length_angstrom": 1.386}
{"bond": "C5:C6", "length_angstrom": 1.395}
{"bond": "C6-C7", "length_angstrom": 1.501}
{"bond": "C7-C8", "length_angstrom": 1.550}
{"bond": "C8-N9", "length_angstrom": 1.477}
{"bond": "N9-O10", "length_angstrom": 1.451}
{"bond": "O10-C11", "length_angstrom": 1.411}
{"bond": "C11-C12", "length_angstrom": 1.547}
{"bond": "C12-C13", "length_angstrom": 1.534}
{"bond": "C13-C14", "length_angstrom": 1.544}
{"bond": "C14-C15", "length_angstrom": 1.515}
{"bond": "C15-F16", "length_angstrom": 1.362}
{"bond": "C15-F17", "length_angstrom": 1.359}
{"bond": "C14-C18", "length_angstrom": 1.540}
{"bond": "C18-S19", "length_angstrom": 1.809}
{"bond": "S19-C20", "length_angstrom": 1.805}
{"bond": "C20-C21", "length_angstrom": 1.537}
{"bond": "C21-C22", "length_angstrom": 1.531}
{"bond": "C22-N23", "length_angstrom": 1.464}
{"bond": "C6:N24", "length_angstrom": 1.339}
{"bond": "N24:C2", "length_angstrom": 1.339}
{"bond": "C12-C8", "length_angstrom": 1.563}
{"bond": "C21-C8", "length_angstrom": 1.535}
{"bond": "C1-H25", "length_angstrom": 1.087}
{"bond": "C1-H26", "length_angstrom": 1.090}
{"bond": "C1-H27", "length_angstrom": 1.088}
{"bond": "C3-H28", "length_angstrom": 1.080}
{"bond": "C4-H29", "length_angstrom": 1.081}
{"bond": "C5-H30", "length_angstrom": 1.081}
{"bond": "C7-H31", "length_angstrom": 1.092}
{"bond": "C7-H32", "length_angstrom": 1.090}
{"bond": "N9-H33", "length_angstrom": 1.020}
{"bond": "C11-H34", "length_angstrom": 1.088}
{"bond": "C11-H35", "length_angstrom": 1.095}
{"bond": "C12-H36", "length_angstrom": 1.092}
{"bond": "C13-H37", "length_angstrom": 1.092}
{"bond": "C13-H38", "length_angstrom": 1.092}
{"bond": "C14-H39", "length_angstrom": 1.093}
{"bond": "C15-H40", "length_angstrom": 1.091}
{"bond": "C18-H41", "length_angstrom": 1.089}
{"bond": "C18-H42", "length_angstrom": 1.089}
{"bond": "C20-H43", "length_angstrom": 1.089}
{"bond": "C20-H44", "length_angstrom": 1.092}
{"bond": "C21-H45", "length_angstrom": 1.089}
{"bond": "C22-H46", "length_angstrom": 1.096}
{"bond": "C22-H47", "length_angstrom": 1.090}
{"bond": "N23-H48", "length_angstrom": 1.013}
{"bond": "N23-H49", "length_angstrom": 1.011}

{"angle": "C1-C2-C3", "value_degrees": 121.8}
{"angle": "C1-C2-N24", "value_degrees": 116.2}
{"angle": "C3-C2-N24", "value_degrees": 122.0}
{"angle": "C2-C3-C4", "value_degrees": 119.0}
{"angle": "C3-C4-C5", "value_degrees": 118.9}
{"angle": "C4-C5-C6", "value_degrees": 118.9}
{"angle": "C5-C6-C7", "value_degrees": 121.1}
{"angle": "C5-C6-N24", "value_degrees": 122.1}
{"angle": "C7-C6-N24", "value_degrees": 116.8}
{"angle": "C6-C7-C8", "value_degrees": 115.3}
{"angle": "C7-C8-N9", "value_degrees": 110.9}
{"angle": "C7-C8-C12", "value_degrees": 107.4}
{"angle": "C7-C8-C21", "value_degrees": 114.8}
{"angle": "N9-C8-C12", "value_degrees": 100.7}

**Cc1cccc(CC[C@@H]2CCCSC2)c1**

{"bond": "C1-C2", "length_angstrom": 1.503}
{"bond": "C2:C3", "length_angstrom": 1.392}
{"bond": "C3:C4", "length_angstrom": 1.392}
{"bond": "C4:C5", "length_angstrom": 1.388}
{"bond": "C5:C6", "length_angstrom": 1.396}
{"bond": "C6-C7", "length_angstrom": 1.505}
{"bond": "C7-C8", "length_angstrom": 1.533}
{"bond": "C8-C9", "length_angstrom": 1.528}
{"bond": "C9-C10", "length_angstrom": 1.528}
{"bond": "C10-C11", "length_angstrom": 1.525}
{"bond": "C11-C12", "length_angstrom": 1.520}
{"bond": "C12-S13", "length_angstrom": 1.805}
{"bond": "S13-C14", "length_angstrom": 1.806}
{"bond": "C6:C15", "length_angstrom": 1.392}
{"bond": "C15:C2", "length_angstrom": 1.396}
{"bond": "C14-C9", "length_angstrom": 1.525}
{"bond": "C1-H16", "length_angstrom": 1.091}
{"bond": "C1-H17", "length_angstrom": 1.088}
{"bond": "C1-H18", "length_angstrom": 1.089}
{"bond": "C3-H19", "length_angstrom": 1.082}
{"bond": "C4-H20", "length_angstrom": 1.081}
{"bond": "C5-H21", "length_angstrom": 1.083}
{"bond": "C7-H22", "length_angstrom": 1.092}
{"bond": "C7-H23", "length_angstrom": 1.091}
{"bond": "C8-H24", "length_angstrom": 1.094}
{"bond": "C8-H25", "length_angstrom": 1.094}
{"bond": "C9-H26", "length_angstrom": 1.094}
{"bond": "C10-H27", "length_angstrom": 1.092}
{"bond": "C10-H28", "length_angstrom": 1.096}
{"bond": "C11-H29", "length_angstrom": 1.092}
{"bond": "C11-H30", "length_angstrom": 1.093}
{"bond": "C12-H31", "length_angstrom": 1.092}
{"bond": "C12-H32", "length_angstrom": 1.089}
{"bond": "C14-H33", "length_angstrom": 1.094}
{"bond": "C14-H34", "length_angstrom": 1.089}
{"bond": "C15-H35", "length_angstrom": 1.085}

{"angle": "C1-C2-C3", "value_degrees": 121.0}
{"angle": "C1-C2-C15", "value_degrees": 120.5}
{"angle": "C3-C2-C15", "value_degrees": 118.5}
{"angle": "C2-C3-C4", "value_degrees": 120.5}
{"angle": "C3-C4-C5", "value_degrees": 120.2}
{"angle": "C4-C5-C6", "value_degrees": 120.4}
{"angle": "C5-C6-C7", "value_degrees": 120.2}
{"angle": "C5-C6-C15", "value_degrees": 118.5}
{"angle": "C7-C6-C15", "value_degrees": 121.2}
{"angle": "C6-C7-C8", "value_degrees": 112.3}
{"angle": "C7-C8-C9", "value_degrees": 115.0}
{"angle": "C8-C9-C10", "value_degrees": 109.7}
{"angle": "C8-C9-C14", "value_degrees": 111.1}
{"angle": "C10-C9-C14", "value_degrees": 111.0}

**Cc1cccc(CN)c1OC(F)(F)F**

{"bond": "C1-C2", "length_angstrom": 1.501}
{"bond": "C2:C3", "length_angstrom": 1.397}
{"bond": "C3:C4", "length_angstrom": 1.386}
{"bond": "C4:C5", "length_angstrom": 1.390}
{"bond": "C5:C6", "length_angstrom": 1.391}
{"bond": "C6-C7", "length_angstrom": 1.511}
{"bond": "C7-N8", "length_angstrom": 1.462}
{"bond": "C6:C9", "length_angstrom": 1.396}
{"bond": "C9-O10", "length_angstrom": 1.410}
{"bond": "O10-C11", "length_angstrom": 1.347}
{"bond": "C11-F12", "length_angstrom": 1.334}
{"bond": "C11-F13", "length_angstrom": 1.334}
{"bond": "C11-F14", "length_angstrom": 1.321}
{"bond": "C9:C2", "length_angstrom": 1.391}
{"bond": "C1-H15", "length_angstrom": 1.088}
{"bond": "C1-H16", "length_angstrom": 1.089}
{"bond": "C1-H17", "length_angstrom": 1.087}
{"bond": "C3-H18", "length_angstrom": 1.082}
{"bond": "C4-H19", "length_angstrom": 1.081}
{"bond": "C5-H20", "length_angstrom": 1.082}
{"bond": "C7-H21", "length_angstrom": 1.089}
{"bond": "C7-H22", "length_angstrom": 1.087}
{"bond": "N8-H23", "length_angstrom": 1.012}
{"bond": "N8-H24", "length_angstrom": 1.012}

{"angle": "C1-C2-C3", "value_degrees": 120.2}
{"angle": "C1-C2-C9", "value_degrees": 122.9}
{"angle": "C3-C2-C9", "value_degrees": 116.9}
{"angle": "C2-C3-C4", "value_degrees": 121.3}
{"angle": "C3-C4-C5", "value_degrees": 119.9}
{"angle": "C4-C5-C6", "value_degrees": 120.9}
{"angle": "C5-C6-C7", "value_degrees": 120.7}
{"angle": "C5-C6-C9", "value_degrees": 117.4}
{"angle": "C7-C6-C9", "value_degrees": 121.8}
{"angle": "C6-C7-N8", "value_degrees": 114.7}
{"angle": "C6-C9-O10", "value_degrees": 117.2}
{"angle": "C6-C9-C2", "value_degrees": 123.5}
{"angle": "O10-C9-C2", "value_degrees": 119.1}
{"angle": "C9-O10-C11", "value_degrees": 117.0}

**Cc1cccc(CN[C@@H]2CCCCC[C@H](C(N)=O)C2)c1CCO**

{"bond": "C1-C2", "length_angstrom": 1.507}
{"bond": "C2:C3", "length_angstrom": 1.393}
{"bond": "C3:C4", "length_angstrom": 1.387}
{"bond": "C4:C5", "length_angstrom": 1.385}
{"bond": "C5:C6", "length_angstrom": 1.395}
{"bond": "C6-C7", "length_angstrom": 1.509}
{"bond": "C7-N8", "length_angstrom": 1.458}
{"bond": "N8-C9", "length_angstrom": 1.463}
{"bond": "C9-C10", "length_angstrom": 1.532}
{"bond": "C10-C11", "length_angstrom": 1.539}
{"bond": "C11-C12", "length_angstrom": 1.528}
{"bond": "C12-C13", "length_angstrom": 1.529}
{"bond": "C13-C14", "length_angstrom": 1.533}
{"bond": "C14-C15", "length_angstrom": 1.537}
{"bond": "C15-C16", "length_angstrom": 1.519}
{"bond": "C16-N17", "length_angstrom": 1.351}
{"bond": "C16=O18", "length_angstrom": 1.230}
{"bond": "C15-C19", "length_angstrom": 1.544}
{"bond": "C6:C20", "length_angstrom": 1.405}
{"bond": "C20-C21", "length_angstrom": 1.510}
{"bond": "C21-C22", "length_angstrom": 1.529}
{"bond": "C22-O23", "length_angstrom": 1.415}
{"bond": "C20:C2", "length_angstrom": 1.409}
{"bond": "C19-C9", "length_angstrom": 1.530}
{"bond": "C1-H24", "length_angstrom": 1.090}
{"bond": "C1-H25", "length_angstrom": 1.088}
{"bond": "C1-H26", "length_angstrom": 1.089}
{"bond": "C3-H27", "length_angstrom": 1.083}
{"bond": "C4-H28", "length_angstrom": 1.081}
{"bond": "C5-H29", "length_angstrom": 1.082}
{"bond": "C7-H30", "length_angstrom": 1.097}
{"bond": "C7-H31", "length_angstrom": 1.092}
{"bond": "N8-H32", "length_angstrom": 1.013}
{"bond": "C9-H33", "length_angstrom": 1.097}
{"bond": "C10-H34", "length_angstrom": 1.091}
{"bond": "C10-H35", "length_angstrom": 1.091}
{"bond": "C11-H36", "length_angstrom": 1.095}
{"bond": "C11-H37", "length_angstrom": 1.091}
{"bond": "C12-H38", "length_angstrom": 1.094}
{"bond": "C12-H39", "length_angstrom": 1.093}
{"bond": "C13-H40", "length_angstrom": 1.093}
{"bond": "C13-H41", "length_angstrom": 1.091}
{"bond": "C14-H42", "length_angstrom": 1.091}
{"bond": "C14-H43", "length_angstrom": 1.088}
{"bond": "C15-H44", "length_angstrom": 1.094}
{"bond": "N17-H45", "length_angstrom": 1.010}
{"bond": "N17-H46", "length_angstrom": 1.004}
{"bond": "C19-H47", "length_angstrom": 1.090}
{"bond": "C19-H48", "length_angstrom": 1.092}
{"bond": "C21-H49", "length_angstrom": 1.090}
{"bond": "C21-H50", "length_angstrom": 1.094}
{"bond": "C22-H51", "length_angstrom": 1.087}
{"bond": "C22-H52", "length_angstrom": 1.093}
{"bond": "O23-H53", "length_angstrom": 0.971}

{"angle": "C1-C2-C3", "value_degrees": 117.8}
{"angle": "C1-C2-C20", "value_degrees": 122.5}
{"angle": "C3-C2-C20", "value_degrees": 119.7}
{"angle": "C2-C3-C4", "value_degrees": 121.2}
{"angle": "C3-C4-C5", "value_degrees": 119.1}
{"angle": "C4-C5-C6", "value_degrees": 121.1}
{"angle": "C5-C6-C7", "value_degrees": 117.1}
{"angle": "C5-C6-C20", "value_degrees": 119.9}
{"angle": "C7-C6-C20", "value_degrees": 123.0}
{"angle": "C6-C7-N8", "value_degrees": 111.6}
{"angle": "C7-N8-C9", "value_degrees": 114.1}
{"angle": "N8-C9-C10", "value_degrees": 115.6}
{"angle": "N8-C9-C19", "value_degrees": 110.4}
{"angle": "C10-C9-C19", "value_degrees": 113.7}